# Calculated conformers of C/N=C(\CCO)CB(O)O (isolated molecules, atoms numbered as in the SMILES, hydrogens last, from a machine-learned potential, ±0.1 kcal/mol)

conformer: shape | energy above the lowest (kcal/mol)
1: N2-C3-C4-C5 -102°; C3-C4-C5-O6 65°; C4-C5-O6-H18 -174°; N2-C3-C7-B8 11°; C3-C7-B8-O9 172°; hydrogen bond O10-H···N2 1.81 Å | 0.00
2: N2-C3-C4-C5 -106°; C3-C4-C5-O6 -76°; C4-C5-O6-H18 85°; N2-C3-C7-B8 67°; C3-C7-B8-O9 -54°; hydrogen bond O6-H···O10 2.15 Å; hydrogen bond O9-H···N2 2.12 Å | 2.08
3: N2-C3-C4-C5 -92°; C3-C4-C5-O6 -69°; C4-C5-O6-H18 67°; N2-C3-C7-B8 -33°; C3-C7-B8-O9 23°; hydrogen bond O9-H···N2 1.85 Å | 2.15